# Conformers, computed (isolated molecules, atoms numbered as in the SMILES, hydrogens last, from a machine-learned potential, ±0.1 kcal/mol)

## COC(CC(F)(F)F)(OC)C(C)(C)C

| conformer | shape | energy above the lowest (kcal/mol) |
| --- | --- | --- |
| 1 | C1-O2-C3-C4 -59°; O2-C3-C4-C5 104°; C3-C4-C5-F6 70°; O2-C3-O9-C10 49°; O2-C3-C11-C12 70° | 0.00 |
| 2 | C1-O2-C3-C4 -166°; O2-C3-C4-C5 -63°; C3-C4-C5-F6 44°; O2-C3-O9-C10 -55°; O2-C3-C11-C12 41° | 1.23 |
| 3 | C1-O2-C3-C4 -75°; O2-C3-C4-C5 62°; C3-C4-C5-F6 -74°; O2-C3-O9-C10 50°; O2-C3-C11-C12 -48° | 2.80 |
| 4 | C1-O2-C3-C4 -72°; O2-C3-C4-C5 -20°; C3-C4-C5-F6 75°; O2-C3-O9-C10 56°; O2-C3-C11-C12 -167° | 3.14 |

## COC(CC(F)(F)F)(OC)Oc1ccccc1

| conformer | shape | energy above the lowest (kcal/mol) |
| --- | --- | --- |
| 1 | C1-O2-C3-C4 -178°; O2-C3-C4-C5 74°; C3-C4-C5-F6 -53°; O2-C3-O9-C10 172°; O2-C3-O11-C12 72° | 0.00 |
| 2 | C1-O2-C3-C4 174°; O2-C3-C4-C5 172°; C3-C4-C5-F6 -69°; O2-C3-O9-C10 -52°; O2-C3-O11-C12 68° | 0.05 |
| 3 | C1-O2-C3-C4 178°; O2-C3-C4-C5 173°; C3-C4-C5-F6 55°; O2-C3-O9-C10 144°; O2-C3-O11-C12 67° | 0.81 |

## COC(CC(F)(F)F)(OC)SC

| conformer | shape | energy above the lowest (kcal/mol) |
| --- | --- | --- |
| 1 | C1-O2-C3-C4 65°; O2-C3-C4-C5 51°; C3-C4-C5-F6 175°; O2-C3-O9-C10 51°; O2-C3-S11-C12 -170° | 0.00 |
| 2 | C1-O2-C3-C4 58°; O2-C3-C4-C5 58°; C3-C4-C5-F6 61°; O2-C3-O9-C10 180°; O2-C3-S11-C12 -56° | 1.03 |
| 3 | C1-O2-C3-C4 -179°; O2-C3-C4-C5 -73°; C3-C4-C5-F6 45°; O2-C3-O9-C10 -59°; O2-C3-S11-C12 -178° | 1.18 |
| 4 | C1-O2-C3-C4 -65°; O2-C3-C4-C5 176°; C3-C4-C5-F6 169°; O2-C3-O9-C10 63°; O2-C3-S11-C12 -25° | 1.45 |
| 5 | C1-O2-C3-C4 109°; O2-C3-C4-C5 -66°; C3-C4-C5-F6 179°; O2-C3-O9-C10 -178°; O2-C3-S11-C12 58° | 2.10 |

## COC(CC(F)(F)F)(OC)c1ccc(C)cc1

| conformer | shape | energy above the lowest (kcal/mol) |
| --- | --- | --- |
| 1 | C1-O2-C3-C4 -180°; O2-C3-C4-C5 -179°; C3-C4-C5-F6 60°; O2-C3-O9-C10 57°; O2-C3-C11-C12 134° | 0.00 |
| 2 | C1-O2-C3-C4 172°; O2-C3-C4-C5 73°; C3-C4-C5-F6 -51°; O2-C3-O9-C10 59°; O2-C3-C11-C12 153° | 1.73 |
| 3 | C1-O2-C3-C4 -180°; O2-C3-C4-C5 -17°; C3-C4-C5-F6 -173°; O2-C3-O9-C10 57°; O2-C3-C11-C12 133° | 2.89 |
| 4 | C1-O2-C3-C4 80°; O2-C3-C4-C5 -59°; C3-C4-C5-F6 -171°; O2-C3-O9-C10 -61°; O2-C3-C11-C12 -15° | 4.08 |

## COC(CC(F)F)(OC)[Si](C)(C)C

| conformer | shape | energy above the lowest (kcal/mol) |
| --- | --- | --- |
| 1 | C1-O2-C3-C4 175°; O2-C3-C4-C5 58°; C3-C4-C5-F6 75°; O2-C3-O8-C9 59°; O2-C3-Si10-C11 85° | 0.00 |
| 2 | C1-O2-C3-C4 -177°; O2-C3-C4-C5 -20°; C3-C4-C5-F6 172°; O2-C3-O8-C9 59°; O2-C3-Si10-C11 -47° | 1.90 |
| 3 | C1-O2-C3-C4 -178°; O2-C3-C4-C5 -159°; C3-C4-C5-F6 -143°; O2-C3-O8-C9 48°; O2-C3-Si10-C11 79° | 2.15 |
| 4 | C1-O2-C3-C4 -179°; O2-C3-C4-C5 -72°; C3-C4-C5-F6 49°; O2-C3-O8-C9 -58°; O2-C3-Si10-C11 43° | 3.49 |
| 5 | C1-O2-C3-C4 -59°; O2-C3-C4-C5 -163°; C3-C4-C5-F6 171°; O2-C3-O8-C9 54°; O2-C3-Si10-C11 145° | 3.69 |

## COC(CC(N)=O)(OC)C(C)=O

| conformer | shape | energy above the lowest (kcal/mol) |
| --- | --- | --- |
| 1 | C1-O2-C3-C4 -179°; O2-C3-C4-C5 -76°; C3-C4-C5-N6 63°; C4-C5-N6-H18 -21°; O2-C3-O8-C9 -60°; hydrogen bond N6-H···O2 2.16 Å | 0.00 |
| 2 | C1-O2-C3-C4 54°; O2-C3-C4-C5 54°; C3-C4-C5-N6 -149°; C4-C5-N6-H18 -170°; O2-C3-O8-C9 -63° | 0.86 |
| 3 | C1-O2-C3-C4 -61°; O2-C3-C4-C5 71°; C3-C4-C5-N6 58°; C4-C5-N6-H18 -17°; O2-C3-O8-C9 58°; hydrogen bond N6-H···O8 2.06 Å | 0.98 |
| 4 | C1-O2-C3-C4 173°; O2-C3-C4-C5 178°; C3-C4-C5-N6 -17°; C4-C5-N6-H18 -14°; O2-C3-O8-C9 -59°; hydrogen bond N6-H···O8 2.03 Å | 2.15 |